## Conformers, calculated (gas phase, atoms numbered as in the SMILES, hydrogens last, from a machine-learned potential, ±0.004 eV)

### C#C[C@@H]1C[C@H](C(C)C)OC1=O

| conformer | shape | energy above the lowest (eV) |
| --- | --- | --- |
| 1 | C4-C5-C6-C7 60° | 0.000 |
| 2 | C4-C5-C6-C7 64° | 0.031 |
| 3 | C4-C5-C6-C7 174° | 0.038 |

### C#C[C@@H]1C[C@@H](C(F)(F)F)OC1=O

| conformer | shape | energy above the lowest (eV) |
| --- | --- | --- |
| 1 | C4-C5-C6-F7 176° | 0.000 |
| 2 | C4-C5-C6-F7 -62° | 0.021 |

### C#C[C@@H]1C[C@H](C)C(=O)O1

| conformer | shape | energy above the lowest (eV) |
| --- | --- | --- |
| 1 | differs in other angles | 0.000 |
| 2 | differs in other angles | 0.032 |

### C#C[C@@H]1C[C@@H](C)OC1=O

| conformer | shape | energy above the lowest (eV) |
| --- | --- | --- |
| 1 | differs in other angles | 0.000 |
| 2 | differs in other angles | 0.032 |